Isomers of C7H10O3S (calculated, isolated molecules, 298.15 K, machine-learned potential, ±0.2 kcal/mol)

isomer: relative enthalpy (kcal/mol)
- C=C[C@H](O)/C=C\C(=O)[S@](C)=O: 1.9
- C=C[C@H](O)/C=C/C(=O)[S@@](C)=O: 0.9
- C=C[C@H](O)/C=C/C(=O)[S@](C)=O: 0.8
- C=C[C@H](O)/C=C\C(=O)[S@@](C)=O: 0.0